**Calculated isomers (isolated molecules, 298.15 K)**

C10H16O (±0.2 kcal/mol)

isomer	enthalpy above the lowest of these (kcal/mol)
CC(=O)C/C(C)=C\C1CCC1	0.0
CC(=O)C/C(C)=C/C1CCC1	0.4

C9H16N2 (±0.5 kcal/mol)

isomer	enthalpy above the lowest of these (kcal/mol)
N#CNC1CCCCCCC1	11.9
CC[C@H]1CCCN(C#N)CC1	11.0
C1C[C@H]2[C@H]3CNC[C@H]3N[C@H]2C1	5.0
C#CC[C@H](C)[C@H]1CCNCN1	42.5
CC(C)(C)[C@H]1CCCN1C#N	5.3
CC(C)[C@H]1CCNC[C@H]1C#N	0.0

C5H5ClO (±0.17 kcal/mol)

isomer	enthalpy above the lowest of these (kcal/mol)
O=C/C=C/C=C/Cl	0.3
O=C/C=C/C=C\Cl	0.0
O=C/C=C\C=C\Cl	2.9
O=C/C=C\C=C/Cl	2.8